# Calculated bond dissociation enthalpies (gas phase, 298.15 K, ±2 kJ/mol)

## C#CC1CCC(N)C1

bond	radicals formed	bond dissociation enthalpy (kJ/mol)
C-C	[C]#C + NC1C[CH]CC1	511.4
C-N	C#CC1C[CH]CC1 + [NH2]	351.3
C-H	[C]#CC1CCC(N)C1 + [H]	556.1
C-H	C#C[C]1CCC(N)C1 + [H]	355.7
C-H	C#CC1[CH]CC(N)C1 + [H]	410.9
C-H	C#CC1C[CH]C(N)C1 + [H]	408.5
C-H	C#CC1CC[C](N)C1 + [H]	378.6
N-H	C#CC1CCC([NH])C1 + [H]	422.3
C-H	C#CC1[CH]C(N)CC1 + [H]	415.8

## C#CC1CCC(S(C)(=O)=O)C1

bond	radicals formed	bond dissociation enthalpy (kJ/mol)
C-C	[C]#C + CS(=O)(=O)C1C[CH]CC1	515.8
C-S	C#CC1C[CH]CC1 + C[S](=O)=O	294.8
C-S	C#CC1CCC([S](=O)=O)C1 + [CH3]	300.3
C-H	[C]#CC1CCC(S(C)(=O)=O)C1 + [H]	557.4
C-H	C#C[C]1CCC(S(C)(=O)=O)C1 + [H]	363.3
C-H	C#CC1[CH]CC(S(C)(=O)=O)C1 + [H]	415.1
C-H	C#CC1C[CH]C(S(C)(=O)=O)C1 + [H]	409.2
C-H	C#CC1CC[C](S(C)(=O)=O)C1 + [H]	404.0
C-H	C#CC1CCC(S([CH2])(=O)=O)C1 + [H]	437.0
C-H	C#CC1[CH]C(S(C)(=O)=O)CC1 + [H]	411.2

## C#CC1CCC(c2ccc(C#N)cc2)C1

bond	radicals formed	bond dissociation enthalpy (kJ/mol)
C-C	[C]#C + N#Cc1ccc(C2C[CH]CC2)cc1	510.5
C-C	C#CC1C[CH]CC1 + N#Cc1cc[c]cc1	420.9
C-C	C#CC1CCC(c2cc[c]cc2)C1 + [C]#N	563.6
C-H	[C]#CC1CCC(c2ccc(C#N)cc2)C1 + [H]	556.6
C-H	C#C[C]1CCC(c2ccc(C#N)cc2)C1 + [H]	356.7
C-H	C#CC1[CH]CC(c2ccc(C#N)cc2)C1 + [H]	410.3
C-H	C#CC1C[CH]C(c2ccc(C#N)cc2)C1 + [H]	405.1
C-H	C#CC1CC[C](c2ccc(C#N)cc2)C1 + [H]	345.7
C-H	C#CC1CCC(c2[c]cc(C#N)cc2)C1 + [H]	473.6
C-H	C#CC1CCC(c2c[c]c(C#N)cc2)C1 + [H]	478.1
C-H	C#CC1[CH]C(c2ccc(C#N)cc2)CC1 + [H]	407.9

## C#CCC1CCC(C#CC)C1

bond	radicals formed	bond dissociation enthalpy (kJ/mol)
C-C	[C]#C + [CH2]C1CCC(C#CC)C1	526.3
C-C	C#C[CH2] + CC#CC1C[CH]CC1	318.6
C-C	C#CCC1C[CH]CC1 + [C]#CC	506.4
C-C	[C]#CC1CCC(CC#C)C1 + [CH3]	522.4
C-H	[C]#CCC1CCC(C#CC)C1 + [H]	556.5
C-H	C#C[CH]C1CCC(C#CC)C1 + [H]	374.3
C-H	C#CC[C]1CCC(C#CC)C1 + [H]	402.2
C-H	C#CCC1[CH]CC(C#CC)C1 + [H]	406.1
C-H	C#CCC1C[CH]C(C#CC)C1 + [H]	408.9
C-H	C#CCC1CC[C](C#CC)C1 + [H]	354.3
C-H	C#CCC1CCC(C#C[CH2])C1 + [H]	379.1
C-H	C#CCC1[CH]C(C#CC)CC1 + [H]	411.1

## C#CCC1CCC(C2CC2)C1

bond	radicals formed	bond dissociation enthalpy (kJ/mol)
C-C	[C]#C + [CH2]C1CCC(C2CC2)C1	526.6
C-C	C#C[CH2] + [CH]1CCC(C2CC2)C1	318.4
C-C	C#CCC1C[CH]CC1 + [CH]1CC1	399.1
C-H	[C]#CCC1CCC(C2CC2)C1 + [H]	556.5
C-H	C#C[CH]C1CCC(C2CC2)C1 + [H]	373.7
C-H	C#CC[C]1CCC(C2CC2)C1 + [H]	401.5
C-H	C#CCC1[CH]CC(C2CC2)C1 + [H]	405.0
C-H	C#CCC1C[CH]C(C2CC2)C1 + [H]	407.0
C-H	C#CCC1CC[C](C2CC2)C1 + [H]	390.4
C-H	C#CCC1CCC([C]2CC2)C1 + [H]	445.3
C-H	C#CCC1CCC(C2[CH]C2)C1 + [H]	454.9
C-H	C#CCC1[CH]C(C2CC2)CC1 + [H]	408.3

## C#CCC1CCC(C=O)C1

bond	radicals formed	bond dissociation enthalpy (kJ/mol)
C-C	[C]#C + [CH2]C1CCC(C=O)C1	524.4
C-C	C#C[CH2] + O=CC1C[CH]CC1	318.7
C-C	C#CCC1C[CH]CC1 + [CH]=O	337.3
C-H	[C]#CCC1CCC(C=O)C1 + [H]	556.9
C-H	C#C[CH]C1CCC(C=O)C1 + [H]	374.0
C-H	C#CC[C]1CCC(C=O)C1 + [H]	403.4
C-H	C#CCC1[CH]CC(C=O)C1 + [H]	406.9
C-H	C#CCC1C[CH]C(C=O)C1 + [H]	402.2
C-H	C#CCC1CC[C](C=O)C1 + [H]	358.5
C-H	C#CCC1CCC([C]=O)C1 + [H]	373.7
C-H	C#CCC1[CH]C(C=O)CC1 + [H]	404.5